Geometry of CN(C)C(=O)Cc1ccc(Cl)cc1, C10H12ClNO, computed (isolated molecules, Å, at the energy minimum):

25
C10H12ClNO
C 2.15 1.71 1.93
C 1.95 0.42 2.41
C -2.71 -0.08 -1.91
H -2.08 0.17 0.78
O -0.18 -0.50 -2.80
H 1.32 -1.56 1.90
C -1.97 -0.81 0.31
H 0.38 -2.20 -0.18
H -2.42 -0.12 -2.95
H 2.17 0.19 3.44
H -3.64 -0.63 -1.76
H 2.04 3.04 0.26
C 1.88 2.03 0.61
H 1.20 1.30 -1.28
C 0.69 -1.32 -0.74
C 1.40 1.05 -0.25
C 1.47 -0.55 1.54
C 1.20 -0.25 0.20
H -2.87 0.97 -1.63
H -2.91 -1.35 0.42
Cl 2.74 2.93 3.01
C -0.42 -0.80 -1.64
N -1.66 -0.67 -1.10
H -1.20 -1.35 0.83
H 1.49 -1.62 -1.42

Rotational constants (GHz): 1.588, 0.318, 0.316